Calculated positions (Å) and forces (kcal/mol/Å, ±0.2), one bond to hydrogen stretched or pressed. Atoms in the order of the SMILES, hydrogens last

| molecule | bond | relaxed length (Å) | length (Å) | force on H, away from its neighbour (kcal/mol/Å) | energy above the relaxed shape (kcal/mol) |
| --- | --- | --- | --- | --- | --- |
| CB(C)CS | C3–H9 | 1.090 | 1.307 | -90.7 | 12.1 |
| CO[C@@H]1C[C@@H]1C(F)F | C4–H13 | 1.079 | 0.992 | 90.1 | 3.6 |
| C=C/C=C(/SC)C(=O)C(F)(F)F | C6–H17 | 1.086 | 0.957 | 147.7 | 8.4 |
| FC/C=C/[C@@H]1C[C@H]1CCl | C5–H14 | 1.083 | 1.409 | -104.8 | 23.2 |

CB(C)CS:

atom x y z Fx Fy Fz
C1 -0.576 -1.443 -0.027 -0.5 0.0 -0.4
B2 0.201 -0.076 0.041 -3.5 -2.2 3.2
C3 1.036 0.308 1.317 -36.7 -18.8 65.4
C4 0.204 0.873 -1.201 0.5 0.8 1.1
S5 -1.296 1.752 -0.582 0.2 -0.1 -0.1
H6 0.173 -2.236 -0.140 0.1 0.0 0.0
H7 -1.260 -1.535 -0.872 0.3 0.0 0.0
H8 -1.120 -1.671 0.890 0.4 0.3 0.0
H9 0.435 -0.004 2.435 42.4 21.6 -77.2
H10 1.328 1.356 1.357 -1.9 -0.2 4.2
H11 1.960 -0.281 1.291 -1.6 -1.2 4.1
H12 0.008 0.481 -2.193 0.2 -0.4 0.0
H13 0.980 1.633 -1.235 0.1 0.3 -0.3
H14 -2.173 0.793 -0.895 0.0 0.0 0.0

CO[C@@H]1C[C@@H]1C(F)F:

atom x y z Fx Fy Fz
C1 -0.973 1.916 0.262 -0.6 0.4 -0.5
O2 -0.749 0.950 -0.754 0.6 -0.1 0.2
C3 0.543 0.445 -0.704 -1.2 -0.4 0.5
C4 0.755 -0.869 -1.358 -74.5 14.2 44.1
C5 0.829 -0.767 0.149 -1.3 0.4 -0.2
C6 -0.281 -1.373 0.927 0.5 0.5 0.1
F7 -0.327 -0.835 2.181 -0.2 -0.2 -0.1
F8 -0.073 -2.708 1.093 0.0 -0.1 0.0
H9 -0.839 1.483 1.253 0.2 -0.1 0.4
H10 -1.996 2.261 0.147 0.4 0.0 0.0
H11 -0.292 2.763 0.146 0.0 -0.2 0.0
H12 1.326 1.193 -0.768 0.0 0.0 -0.1
H13 1.595 -1.031 -1.861 76.5 -14.5 -45.3
H14 -0.130 -1.336 -1.763 -0.8 0.3 0.8
H15 1.796 -0.841 0.625 0.3 -0.1 0.1
H16 -1.256 -1.234 0.465 0.1 0.0 0.0

C=C/C=C(/SC)C(=O)C(F)(F)F:

atom x y z Fx Fy Fz
C1 0.423 -0.349 -3.573 -0.2 -0.5 -0.6
C2 0.542 0.031 -2.294 0.0 0.4 0.5
C3 -0.363 -0.469 -1.278 0.3 0.1 0.3
C4 -0.367 -0.148 0.035 0.5 0.1 -0.5
S5 -1.653 -0.730 1.084 -1.4 -0.1 -0.6
C6 -0.683 -1.641 2.309 -87.7 -88.0 -69.1
C7 0.654 0.777 0.593 0.4 0.2 0.2
O8 1.835 0.702 0.365 -0.2 -0.1 0.0
C9 0.163 1.929 1.513 0.4 -0.3 0.3
F10 1.070 2.893 1.556 -0.2 0.0 -0.2
F11 -0.977 2.449 1.067 -0.4 0.3 -0.1
F12 -0.031 1.495 2.762 0.1 -0.5 -0.2
H13 1.096 0.018 -4.333 0.0 0.0 0.1
H14 -0.351 -1.040 -3.881 0.2 0.3 0.1
H15 1.329 0.710 -2.001 -0.1 -0.1 0.0
H16 -1.142 -1.144 -1.616 -0.2 -0.1 -0.1
H17 -0.092 -1.059 2.786 90.7 91.3 72.6
H18 -1.404 -2.059 3.008 -0.6 -1.3 -1.7
H19 -0.129 -2.445 1.834 -1.6 -1.7 -1.0

FC/C=C/[C@@H]1C[C@H]1CCl:

atom x y z Fx Fy Fz
F1 2.354 1.270 2.911 0.0 0.2 -0.2
C2 2.214 1.799 1.628 1.1 -1.9 -0.4
C3 0.932 1.341 1.029 -1.9 0.5 -0.1
C4 0.873 0.635 -0.101 0.1 1.3 -7.3
C5 -0.365 0.143 -0.742 -10.1 20.9 -84.1
C6 -1.642 -0.020 0.032 0.1 2.0 -4.1
C7 -0.868 -1.236 -0.407 0.4 1.6 -6.6
C8 -1.433 -2.085 -1.496 -0.9 -1.1 -0.2
Cl9 -0.133 -2.875 -2.447 -0.3 0.4 0.6
H10 3.067 1.468 1.036 -0.6 0.2 0.4
H11 2.244 2.883 1.732 -0.2 0.6 0.1
H12 0.026 1.620 1.553 -0.2 0.3 0.1
H13 1.799 0.377 -0.606 -0.2 -0.3 0.1
H14 -0.506 0.490 -2.100 11.2 -25.7 101.0
H15 -2.568 0.197 -0.479 -0.4 -0.3 0.1
H16 -1.637 0.213 1.085 0.3 1.0 0.6
H17 -0.322 -1.765 0.363 1.1 0.2 -0.4
H18 -2.056 -2.886 -1.108 0.1 -0.3 0.1
H19 -2.012 -1.489 -2.197 0.5 0.3 0.4